Effects of one substituent, computed (isolated molecules, 298.15 K, from a machine-learned potential, ±0.5 kcal/mol):

Deprotonation enthalpy:

substituent,molecule,product,deprotonation enthalpy (kcal/mol)
cyclopropyl,CC#CCC(=O)CC1CC1,CC#C[CH-]C(=O)CC1CC1,352.3
methoxymethyl,CC#CCC(=O)CCOC,CC#C[CH-]C(=O)CCOC,350.9
H,CC#CCC(C)=O,CC#C[CH-]C(C)=O,353.8
dimethylamino,CC#CCC(=O)CN(C)C,CC#C[CH-]C(=O)CN(C)C,352.1
amino,CC#CCC(=O)CN,CC#C[CH-]C(=O)CN,349.7
dihydroxyboryl,CC#CCC(=O)CB(O)O,CC#C[CH-]C(=O)CB(O)O,342.0
hydroxymethyl,CC#CCC(=O)CCO,CC#C[CH-]C(=O)CCO,343.7

substituent,molecule,product,deprotonation enthalpy (kcal/mol)
methylthio,CSCNS(=O)(=O)COC(C)=O,CSC[N-]S(=O)(=O)COC(C)=O,336.1
cyclopropyl,CC(=O)OCS(=O)(=O)NCC1CC1,CC(=O)OCS(=O)(=O)[N-]CC1CC1,340.9
trifluoromethyl,CC(=O)OCS(=O)(=O)NCC(F)(F)F,CC(=O)OCS(=O)(=O)[N-]CC(F)(F)F,331.2
aminomethyl,CC(=O)OCS(=O)(=O)NCCN,CC(=O)OCS(=O)(=O)[N-]CCN,339.6
hydroxy,CC(=O)OCS(=O)(=O)NCO,CC(=O)OCS(=O)(=O)[N-]CO,338.3
phenyl,CC(=O)OCS(=O)(=O)NCc1ccccc1,CC(=O)OCS(=O)(=O)[N-]Cc1ccccc1,337.5
isopropyl,CC(=O)OCS(=O)(=O)NCC(C)C,CC(=O)OCS(=O)(=O)[N-]CC(C)C,339.8
ethynyl,C#CCNS(=O)(=O)COC(C)=O,C#CC[N-]S(=O)(=O)COC(C)=O,338.8

Proton affinity:

substituent,molecule,product,proton affinity (kcal/mol)
carboxymethyl,CC(C)CC(N)CC(=O)O,CC(C)CC([NH3+])CC(=O)O,227.2
tert-butyl,CC(C)CC(N)C(C)(C)C,CC(C)CC([NH3+])C(C)(C)C,227.0
aminomethyl,CC(C)CC(N)CN,CC(C)CC([NH3+])CN,231.8
chloromethyl,CC(C)CC(N)CCl,CC(C)CC([NH3+])CCl,219.4
benzyl,CC(C)CC(N)Cc1ccccc1,CC(C)CC([NH3+])Cc1ccccc1,228.1
propargyl,C#CCC(N)CC(C)C,C#CCC([NH3+])CC(C)C,223.9
methyl,CC(C)CC(C)N,CC(C)CC(C)[NH3+],223.3
H,CC(C)CCN,CC(C)CC[NH3+],221.0